Enthalpies of isomers (calculated, isolated molecules, 298.15 K)

C11H16F3NO4SSi (±1.3 kJ/mol)

isomer	relative enthalpy (kJ/mol)
C[Si](C)(C)O/C(=C/c1cc[nH]c1)S(=O)(=O)COC(F)(F)F	29.0
C[Si](C)(C)O/C(=C\c1cc[nH]c1)S(=O)(=O)COC(F)(F)F	0.0

C10H18OS (±2 kJ/mol)

isomer	relative enthalpy (kJ/mol)
CC(C)(C)CC(=S)OCC1CC1	130.1
C=CCCC(=S)OCC(C)(C)C	99.1
CC(C)(C)CC(=O)SCC1CC1	75.0
CC(C)CSC(=O)CC1CCC1	73.0
CS[C@H]1CCC(=O)[C@H](C(C)C)C1	10.0
CS[C@H]1C[C@H](C(C)C)CCC1=O	9.0
CS[C@H]1CC[C@@H](C(C)(C)C)C1=O	7.6
CC(C)(C)[C@H]1C[C@@H](S)CCC1=O	0.0

C14H14ClNO (±1.1 kJ/mol)

isomer	relative enthalpy (kJ/mol)
CC(=O)N/C=C/C=C\C=C/c1ccc(Cl)cc1	11.4
CC(=O)N/C=C/C=C/C=C\c1ccc(Cl)cc1	5.1
CC(=O)N/C=C/C=C\C=C\c1ccc(Cl)cc1	1.3
CC(=O)N/C=C/C=C/C=C/c1ccc(Cl)cc1	0.0

C17H34N4OSSi (±4 kJ/mol)

isomer	relative enthalpy (kJ/mol)
CCC(C)(C)N(CC[C@]1(C#C[Si](C)(C)C)CS[C@H](NN)N1)C(C)=O	69.5
CC(=O)[C@H]1C[C@@H](/N=C/[C@]2(CNN)CCCCS2)[C@@](N)([Si](C)(C)C)C1	0.0

C6H11B (±1.4 kJ/mol)

isomer	relative enthalpy (kJ/mol)
C#CCCB(C)C	23.6
C=CBCC(=C)C	11.2
CC#CCB(C)C	0.0

C11H13NO2S (±1 kJ/mol)

isomer	relative enthalpy (kJ/mol)
CS/C=N\OC(=O)CCc1ccccc1	2.6
CS/C=N/OC(=O)CCc1ccccc1	0.0